Relaxed molecules, calculated positions (pm). Atoms in no particular order

| atom | x (pm) | y (pm) | z (pm) |
| --- | --- | --- | --- |
| C1 | -205.6 | -260.0 | 416.7 |
| H2 | -404.5 | -192.4 | 460.7 |
| H3 | -7.5 | -132.4 | 172.9 |
| H4 | 3.7 | 93.3 | -57.4 |
| C5 | 72.2 | -13.1 | -303.4 |
| H6 | 493.4 | 132.7 | -317.5 |
| C7 | -204.1 | 43.4 | 110.1 |
| C8 | -316.8 | -81.5 | 299.2 |
| C9 | -317.1 | -179.4 | 398.2 |
| C10 | -93.9 | -242.5 | 335.6 |
| C11 | 179.2 | 79.0 | -270.7 |
| H12 | -6.8 | -305.1 | 349.3 |
| C13 | 374.8 | 329.6 | -95.8 |
| H14 | 81.5 | -65.7 | -397.7 |
| C15 | 387.0 | 266.8 | -197.8 |
| C16 | 400.6 | 190.1 | -321.4 |
| C17 | -35.9 | -39.0 | -226.8 |
| H18 | 412.0 | 259.6 | -404.9 |
| H19 | -403.9 | -18.8 | 285.1 |
| C20 | -94.1 | -145.0 | 236.6 |
| H21 | 173.2 | 135.6 | -178.6 |
| C22 | -173.0 | -13.0 | -25.0 |
| C23 | -65.2 | 19.8 | -97.6 |
| C24 | -205.4 | -63.0 | 217.6 |
| C25 | 285.8 | 97.0 | -349.6 |
| H26 | -205.6 | -336.1 | 493.5 |
| H27 | -130.1 | 119.8 | 134.9 |
| H28 | -301.7 | 92.4 | 108.6 |
| H29 | -108.1 | -111.1 | -263.4 |
| H30 | 365.0 | 385.5 | -6.1 |
| H31 | 293.6 | 41.1 | -442.3 |
| H32 | -242.1 | -87.4 | -63.6 |

Bonds of each atom but hydrogen, with their lengths:
C1: C9 138.8, C10 139.1, H26 108.1
C5: C11 144.9, H14 108.4, C17 135.0
C7: C22 149.7, C24 151.3, H27 109.2, H28 109.2
C8: C9 139.2, H19 108.2, C24 139.3
C9: C1 138.8, H2 108.2, C8 139.2
C10: C1 139.1, H12 108.1, C20 139.0
C11: C5 144.9, H21 108.3, C25 133.8
C13: C15 120.4, H30 106.1
C15: C13 120.4, C16 146.1
C16: H6 109.2, C15 146.1, H18 109.2, C25 150.5
C17: C5 135.0, C23 144.9, H29 108.4
C20: H3 108.2, C10 139.0, C24 139.5
C22: C7 149.7, C23 134.0, H32 108.6
C23: H4 108.5, C17 144.9, C22 134.0
C24: C7 151.3, C8 139.3, C20 139.5
C25: C11 133.8, C16 150.5, H31 108.5

Double bonds: C5=C17, C11=C25, C22=C23
Triple bond: C13#C15
Aromatic bonds: C1:C9, C1:C10, C8:C9, C8:C24, C10:C20, C20:C24

SMILES: C#CC/C=C/C=C\C=C\Cc1ccccc1

Atoms in the order of the SMILES: C13, C15, C16, C25, C11, C5, C17, C23, C22, C7, C24, C8, C9, C1, C10, C20


| atom | x (pm) | y (pm) | z (pm) |
| --- | --- | --- | --- |
| O1 | -75.9 | -244.2 | -103.9 |
| C2 | -80.7 | -109.9 | -86.3 |
| H3 | -103.3 | 280.4 | -98.9 |
| H4 | 168.7 | -117.9 | 80.7 |
| H5 | -141.5 | -61.0 | -161.0 |
| C6 | -19.2 | -40.3 | 10.2 |
| H7 | 117.3 | 278.4 | 22.7 |
| C8 | -42.3 | 191.8 | -106.2 |
| H9 | -62.7 | -231.2 | 191.8 |
| H10 | -46.3 | 141.6 | -201.6 |
| H11 | -30.9 | -281.8 | -26.9 |
| C12 | -26.8 | 107.7 | 17.0 |
| C13 | 66.0 | -106.3 | 115.3 |
| O14 | 23.2 | -238.6 | 149.6 |
| H15 | -74.4 | 147.2 | 106.1 |
| C16 | 89.2 | 190.7 | -33.3 |
| H17 | 170.6 | 137.3 | -80.0 |
| H18 | 69.1 | -43.6 | 204.8 |

Bonds of each atom but hydrogen, with their lengths:
O1: C2 135.5, H11 96.8
C2: O1 135.5, H5 108.0, C6 133.9
C6: C2 133.9, C12 148.4, C13 150.5
C8: H3 107.8, H10 107.9, C12 150.0, C16 150.4
C12: C6 148.4, C8 150.0, H15 108.5, C16 151.2
C13: H4 109.0, C6 150.5, O14 143.2, H18 109.3
O14: H9 96.0, C13 143.2
C16: H7 107.8, C8 150.4, C12 151.2, H17 108.0

Double bond: C2=C6

SMILES: O/C=C(\CO)C1CC1

Atoms in the order of the SMILES: O1, C2, C6, C13, O14, C12, C16, C8


| atom | x (pm) | y (pm) | z (pm) |
| --- | --- | --- | --- |
| O1 | 85.8 | 10.6 | 306.6 |
| C2 | -0.5 | -117.0 | 99.3 |
| C3 | -40.2 | 155.2 | 126.9 |
| H4 | 138.6 | -56.9 | -144.2 |
| H5 | -127.4 | 155.9 | 62.0 |
| H6 | -161.7 | -79.6 | -207.5 |
| C7 | 52.8 | -31.4 | -205.4 |
| H8 | -43.2 | 239.9 | 195.1 |
| C9 | -95.8 | -112.8 | -14.5 |
| H10 | 174.8 | -68.6 | 151.0 |
| H11 | 64.2 | -77.7 | -303.4 |
| H12 | -13.1 | -210.8 | 154.4 |
| O13 | 132.7 | -94.9 | 66.9 |
| H14 | -196.3 | -142.8 | 13.3 |
| C15 | 50.4 | 114.0 | -223.8 |
| H16 | 51.9 | 156.6 | 69.1 |
| S17 | -42.8 | 9.1 | 230.4 |
| C18 | -75.8 | -77.4 | -141.6 |
| N19 | 45.5 | 229.0 | -234.7 |

Bonds of each atom but hydrogen, with their lengths:
O1: S17 149.5
C2: C9 148.5, H12 109.5, O13 138.9, S17 186.8
C3: H5 108.7, H8 108.8, H16 108.7, S17 179.1
C7: H4 108.4, H11 109.0, C15 146.6, C18 150.7
C9: C2 148.5, H14 108.5, C18 133.4
O13: C2 138.9, H10 97.7
C15: C7 146.6, N19 115.6
S17: O1 149.5, C2 186.8, C3 179.1
C18: H6 108.3, C7 150.7, C9 133.4
N19: C15 115.6

Double bonds: O1=S17, C9=C18
Triple bond: C15#N19

SMILES: C[S@](=O)[C@H](O)/C=C\CC#N

Atoms in the order of the SMILES: C3, S17, O1, C2, O13, C9, C18, C7, C15, N19